**Calculated enthalpies of homolysis (gas phase, 298.15 K, from a machine-learned potential, ±0.5 kcal/mol)**

CCCC(=O)C=CCC(N)=O:

bond: radicals formed, enthalpy of homolysis (kcal/mol)
- C-C: methyl radical ([CH3]) + [CH2]CC(=O)C=CCC(N)=O, 89.5
- C-C: ethyl radical ([CH2]C) + [CH2]C(=O)C=CCC(N)=O, 83.1
- C-C: [CH2]CC + NC(=O)CC=C[C]=O, 85.8
- C-C: CCC[C]=O + [CH]=CCC(N)=O, 98.4
- C-C: [CH]=CC(=O)CCC + [CH2]C(N)=O, 99.4
- C-C: [CH2]C=CC(=O)CCC + N[C]=O, 71.4
- C-N: CCCC(=O)C=CC[C]=O + amino radical ([NH2]), 101.0
- C-H: [CH2]CCC(=O)C=CCC(N)=O + hydrogen atom ([H]), 101.5
- C-H: C[CH]CC(=O)C=CCC(N)=O + hydrogen atom ([H]), 98.8
- C-H: CC[CH]C(=O)C=CCC(N)=O + hydrogen atom ([H]), 91.0
- C-H: CCCC(=O)[C]=CCC(N)=O + hydrogen atom ([H]), 108.7
- C-H: CCCC(=O)C=[C]CC(N)=O + hydrogen atom ([H]), 107.1
- C-H: CCCC(=O)C=C[CH]C(N)=O + hydrogen atom ([H]), 82.4
- N-H: CCCC(=O)C=CCC([NH])=O + hydrogen atom ([H]), 114.3

CCCC(=O)C=CCC1CC1:

- C-C: methyl radical ([CH3]) + [CH2]CC(=O)C=CCC1CC1, 89.5
- C-C: ethyl radical ([CH2]C) + [CH2]C(=O)C=CCC1CC1, 83.0
- C-C: [CH2]CC + O=[C]C=CCC1CC1, 83.1
- C-C: CCC[C]=O + [CH]=CCC1CC1, 96.7
- C-C: [CH]=CC(=O)CCC + [CH2]C1CC1, 98.5
- C-C: [CH2]C=CC(=O)CCC + [CH]1CC1, 81.4
- C-H: [CH2]CCC(=O)C=CCC1CC1 + hydrogen atom ([H]), 101.4
- C-H: C[CH]CC(=O)C=CCC1CC1 + hydrogen atom ([H]), 98.7
- C-H: CC[CH]C(=O)C=CCC1CC1 + hydrogen atom ([H]), 91.3
- C-H: CCCC(=O)[C]=CCC1CC1 + hydrogen atom ([H]), 109.5
- C-H: CCCC(=O)C=[C]CC1CC1 + hydrogen atom ([H]), 107.3
- C-H: CCCC(=O)C=C[CH]C1CC1 + hydrogen atom ([H]), 80.2
- C-H: CCCC(=O)C=CC[C]1CC1 + hydrogen atom ([H]), 106.5
- C-H: CCCC(=O)C=CCC1[CH]C1 + hydrogen atom ([H]), 109.0

CCCC(=O)C=CCC=O:

- C-C: methyl radical ([CH3]) + [CH2]CC(=O)C=CCC=O, 89.5
- C-C: ethyl radical ([CH2]C) + [CH2]C(=O)C=CCC=O, 83.6
- C-C: [CH2]CC + O=[C]C=CCC=O, 84.0
- C-C: CCC[C]=O + [CH]=CCC=O, 96.2
- C-C: [CH]=CC(=O)CCC + [CH2]C=O, 93.4
- C-C: [CH2]C=CC(=O)CCC + formyl radical ([CH]=O), 65.4
- C-H: [CH2]CCC(=O)C=CCC=O + hydrogen atom ([H]), 101.6
- C-H: C[CH]CC(=O)C=CCC=O + hydrogen atom ([H]), 98.6
- C-H: CC[CH]C(=O)C=CCC=O + hydrogen atom ([H]), 91.3
- C-H: CCCC(=O)[C]=CCC=O + hydrogen atom ([H]), 110.3
- C-H: CCCC(=O)C=[C]CC=O + hydrogen atom ([H]), 108.0
- C-H: CCCC(=O)C=C[CH]C=O + hydrogen atom ([H]), 79.9
- C-H: CCCC(=O)C=CC[C]=O + hydrogen atom ([H]), 89.3

CCCC(=O)C=CCCN:

- C-C: methyl radical ([CH3]) + [CH2]CC(=O)C=CCCN, 89.3
- C-C: ethyl radical ([CH2]C) + [CH2]C(=O)C=CCCN, 83.8
- C-C: [CH2]CC + NCCC=C[C]=O, 83.3
- C-C: CCC[C]=O + [CH]=CCCN, 96.5
- C-C: [CH]=CC(=O)CCC + [CH2]CN, 101.9
- C-C: [CH2]C=CC(=O)CCC + [CH2]N, 65.5
- C-N: [CH2]CC=CC(=O)CCC + amino radical ([NH2]), 86.5
- C-H: [CH2]CCC(=O)C=CCCN + hydrogen atom ([H]), 101.6
- C-H: C[CH]CC(=O)C=CCCN + hydrogen atom ([H]), 98.7
- C-H: CC[CH]C(=O)C=CCCN + hydrogen atom ([H]), 91.2
- C-H: CCCC(=O)[C]=CCCN + hydrogen atom ([H]), 108.8
- C-H: CCCC(=O)C=[C]CCN + hydrogen atom ([H]), 107.2
- C-H: CCCC(=O)C=C[CH]CN + hydrogen atom ([H]), 84.4
- C-H: CCCC(=O)C=CC[CH]N + hydrogen atom ([H]), 91.7
- N-H: CCCC(=O)C=CCC[NH] + hydrogen atom ([H]), 99.9

CCCC(=O)C=CCN:

- C-C: methyl radical ([CH3]) + [CH2]CC(=O)C=CCN, 89.3
- C-C: ethyl radical ([CH2]C) + [CH2]C(=O)C=CCN, 83.1
- C-C: [CH2]CC + NCC=C[C]=O, 83.3
- C-C: CCC[C]=O + [CH]=CCN, 96.6
- C-C: [CH]=CC(=O)CCC + [CH2]N, 94.0
- C-N: [CH2]C=CC(=O)CCC + amino radical ([NH2]), 68.3
- C-H: [CH2]CCC(=O)C=CCN + hydrogen atom ([H]), 101.4
- C-H: C[CH]CC(=O)C=CCN + hydrogen atom ([H]), 98.8
- C-H: CC[CH]C(=O)C=CCN + hydrogen atom ([H]), 91.4
- C-H: CCCC(=O)[C]=CCN + hydrogen atom ([H]), 109.6
- C-H: CCCC(=O)C=[C]CN + hydrogen atom ([H]), 107.5
- C-H: CCCC(=O)C=C[CH]N + hydrogen atom ([H]), 72.7
- N-H: CCCC(=O)C=CC[NH] + hydrogen atom ([H]), 100.1

CCCC(=O)C=CCN(C)C:

- C-C: methyl radical ([CH3]) + [CH2]CC(=O)C=CCN(C)C, 89.5
- C-C: ethyl radical ([CH2]C) + [CH2]C(=O)C=CCN(C)C, 83.4
- C-C: [CH2]CC + CN(C)CC=C[C]=O, 83.6
- C-C: CCC[C]=O + [CH]=CCN(C)C, 96.6
- C-C: [CH]=CC(=O)CCC + [CH2]N(C)C, 93.1
- C-N: [CH2]C=CC(=O)CCC + C[N]C, 62.4
- C-N: CCCC(=O)C=CC[N]C + methyl radical ([CH3]), 79.3
- C-H: [CH2]CCC(=O)C=CCN(C)C + hydrogen atom ([H]), 101.4
- C-H: C[CH]CC(=O)C=CCN(C)C + hydrogen atom ([H]), 99.0
- C-H: CC[CH]C(=O)C=CCN(C)C + hydrogen atom ([H]), 91.6
- C-H: CCCC(=O)[C]=CCN(C)C + hydrogen atom ([H]), 109.2
- C-H: CCCC(=O)C=[C]CN(C)C + hydrogen atom ([H]), 108.5
- C-H: CCCC(=O)C=C[CH]N(C)C + hydrogen atom ([H]), 72.4
- C-H: [CH2]N(C)CC=CC(=O)CCC + hydrogen atom ([H]), 93.3

CCCC(=O)C=CCNC(C)=O:

- C-C: methyl radical ([CH3]) + [CH2]CC(=O)C=CCNC(C)=O, 89.5
- C-C: ethyl radical ([CH2]C) + [CH2]C(=O)C=CCNC(C)=O, 83.5
- C-C: [CH2]CC + CC(=O)NCC=C[C]=O, 84.0
- C-C: CCC[C]=O + [CH]=CCNC(C)=O, 96.5
- C-C: [CH]=CC(=O)CCC + [CH2]NC(C)=O, 94.6
- C-N: [CH2]C=CC(=O)CCC + CC([NH])=O, 78.0
- C-N: CCCC(=O)C=CC[NH] + acetyl radical (C[C]=O), 96.3
- C-C: CCCC(=O)C=CCN[C]=O + methyl radical ([CH3]), 88.4
- C-H: [CH2]CCC(=O)C=CCNC(C)=O + hydrogen atom ([H]), 101.5
- C-H: C[CH]CC(=O)C=CCNC(C)=O + hydrogen atom ([H]), 98.7
- C-H: CC[CH]C(=O)C=CCNC(C)=O + hydrogen atom ([H]), 91.1
- C-H: CCCC(=O)[C]=CCNC(C)=O + hydrogen atom ([H]), 108.9
- C-H: CCCC(=O)C=[C]CNC(C)=O + hydrogen atom ([H]), 107.0
- C-H: CCCC(=O)C=C[CH]NC(C)=O + hydrogen atom ([H]), 71.7
- N-H: CCCC(=O)C=CC[N]C(C)=O + hydrogen atom ([H]), 108.9
- C-H: [CH2]C(=O)NCC=CC(=O)CCC + hydrogen atom ([H]), 99.0

CCCC(=O)C=CCS:

- C-C: methyl radical ([CH3]) + [CH2]CC(=O)C=CCS, 89.5
- C-C: ethyl radical ([CH2]C) + [CH2]C(=O)C=CCS, 83.7
- C-C: [CH2]CC + O=[C]C=CCS, 83.7
- C-C: CCC[C]=O + [CH]=CCS, 96.4
- C-C: [CH]=CC(=O)CCC + [CH2]S, 95.0
- C-S: [CH2]C=CC(=O)CCC + sulfanyl radical ([SH]), 57.4
- C-H: [CH2]CCC(=O)C=CCS + hydrogen atom ([H]), 101.7
- C-H: C[CH]CC(=O)C=CCS + hydrogen atom ([H]), 98.6
- C-H: CC[CH]C(=O)C=CCS + hydrogen atom ([H]), 91.5
- C-H: CCCC(=O)[C]=CCS + hydrogen atom ([H]), 109.7
- C-H: CCCC(=O)C=[C]CS + hydrogen atom ([H]), 107.8
- C-H: CCCC(=O)C=C[CH]S + hydrogen atom ([H]), 78.6
- S-H: CCCC(=O)C=CC[S] + hydrogen atom ([H]), 87.7